Calculated enthalpies of isomers of C4H11BNO3P (isolated molecules, 298.15 K, machine-learned potential, ±0.2 kcal/mol)

{"isomer": "CP(C)/C(CB(O)O)=N\\O", "enthalpy_above_the_lowest_of_these_kcal_per_mol": 2.8}
{"isomer": "CP(C)/C(CB(O)O)=N/O", "enthalpy_above_the_lowest_of_these_kcal_per_mol": 0.0}